Calculated positions (Å) and forces (eV/Å, ±0.009), distorted molecules. Atoms in the order of the SMILES, hydrogens last

CS[C@H]1C(=O)OC[C@@H]1c1ccc(F)cc1

Energy above the relaxed shape: 8.599 eV

atom x y z Fx Fy Fz
C1 -2.202 -1.641 -2.953 1.681 -3.266 -3.799
S2 -0.459 -1.276 -2.762 -0.619 0.639 1.409
C3 -0.592 -0.622 -1.010 1.724 -2.680 -1.007
C4 -1.049 -1.983 -0.091 18.573 12.152 -6.152
O5 -2.042 -2.326 0.028 -14.888 -7.407 3.441
O6 0.252 -2.181 0.260 -4.182 -8.102 4.729
C7 1.387 -1.729 -0.191 1.387 5.875 3.309
C8 0.823 -0.163 -0.574 -3.829 -8.337 2.538
C9 0.792 0.650 0.524 0.654 6.552 2.141
C10 0.465 0.440 1.844 -0.687 -13.743 -7.198
C11 0.452 1.183 2.796 -1.376 13.019 12.334
C12 0.563 2.617 2.485 1.990 -1.064 0.805
F13 0.578 3.587 3.564 -0.161 -2.174 -2.743
C14 1.022 2.915 1.154 -2.180 8.561 9.040
C15 1.051 2.061 0.261 -0.092 -8.071 -5.832
H16 -2.624 -2.422 -2.340 0.594 -0.899 -0.062
H17 -2.236 -1.914 -4.125 -0.425 0.423 2.741
H18 -2.843 -0.898 -2.755 -1.817 3.511 0.285
H19 -1.281 0.113 -0.933 -2.304 2.439 -0.095
H20 1.776 -2.166 -1.030 1.018 -1.499 -1.919
H21 2.081 -1.724 0.827 -1.139 0.208 -3.091
H22 1.333 0.156 -1.298 3.909 2.910 -5.767
H23 0.220 -0.734 2.137 0.686 2.754 -0.883
H24 0.194 1.165 3.999 0.629 -1.177 -3.314
H25 1.044 3.987 0.926 0.480 -0.356 0.036
H26 1.193 2.420 -0.728 0.374 -0.268 -0.943

CCC(=O)C(=O)Br

Energy above the relaxed shape: 0.490 eV

atom x y z Fx Fy Fz
C1 -1.587 -0.080 0.781 -0.560 1.894 -0.793
C2 -0.557 -0.078 -0.339 -0.659 -2.667 1.356
C3 0.787 0.110 0.221 0.868 1.077 -0.920
O4 1.061 0.392 1.346 0.252 -0.267 0.218
C5 1.888 0.070 -0.931 1.454 1.291 7.825
O6 1.720 -0.197 -1.997 -1.268 -1.568 -7.100
Br7 3.690 0.420 -0.176 -0.052 0.072 -0.099
H8 -1.685 0.930 1.211 0.454 -0.521 0.327
H9 -1.414 -0.835 1.514 0.311 -0.253 0.528
H10 -2.562 -0.221 0.365 -0.629 -0.496 -0.382
H11 -0.721 0.575 -1.153 -0.291 0.788 -0.753
H12 -0.561 -1.116 -0.747 0.117 0.649 -0.208

COCCOC(=O)/C=C/C1CCC1

Energy above the relaxed shape: 2.694 eV

atom x y z Fx Fy Fz
C1 -0.773 -4.334 -1.274 0.926 -2.627 3.438
O2 0.221 -3.521 -0.639 -0.514 0.479 -0.752
C3 1.157 -2.991 -1.591 -1.152 -1.183 -1.484
C4 2.079 -2.012 -0.907 -0.307 -5.430 1.737
O5 1.415 -0.936 -0.510 -1.526 3.185 1.809
C6 1.225 0.041 -1.398 2.858 -3.010 -4.400
O7 1.678 -0.123 -2.576 -1.582 1.207 3.235
C8 0.554 1.170 -0.908 1.319 3.455 -7.751
C9 0.018 1.344 0.192 -2.407 0.314 10.084
C10 -0.597 2.608 0.801 -1.539 -0.301 -2.272
C11 -0.160 3.220 2.116 2.349 0.370 0.234
C12 -1.583 3.477 2.492 -1.911 3.015 2.021
C13 -2.040 2.456 1.505 7.185 -2.731 3.382
H14 -1.382 -3.846 -1.949 -0.785 1.263 -1.820
H15 -1.517 -4.685 -0.438 1.617 0.535 -1.351
H16 -0.257 -5.258 -1.692 -0.846 1.066 0.162
H17 1.697 -3.903 -2.010 -0.191 1.292 0.260
H18 0.616 -2.460 -2.474 0.756 -0.874 1.429
H19 2.864 -1.894 -1.536 2.392 1.181 -1.922
H20 2.487 -2.571 -0.001 -0.598 0.970 -0.809
H21 0.482 2.057 -1.685 0.281 -1.963 1.409
H22 0.133 0.543 1.043 -0.324 1.116 -1.851
H23 -0.665 3.395 -0.002 0.037 -0.612 0.729
H24 0.570 4.049 2.061 -0.545 -0.174 -0.040
H25 0.328 2.491 2.746 -0.082 -0.473 0.298
H26 -1.913 3.341 3.593 0.620 0.291 -1.781
H27 -1.903 4.560 2.161 0.533 -1.997 0.668
H28 -2.049 1.449 1.974 -0.050 0.511 -0.202
H29 -2.798 2.552 0.966 -6.510 1.126 -4.466

CCCC(=O)O

Energy above the relaxed shape: 7.667 eV

atom x y z Fx Fy Fz
C1 -1.476 -0.987 0.439 3.235 0.092 -0.432
C2 -0.228 -0.059 1.077 -20.615 -0.778 10.214
C3 0.665 0.071 0.295 20.431 1.819 -11.820
C4 0.567 0.878 -1.036 23.068 -19.982 14.422
O5 -0.135 1.438 -1.455 -27.651 21.093 -13.194
O6 1.658 0.613 -1.734 4.171 0.044 -3.092
H7 -1.662 -0.709 -0.576 -0.267 0.685 -0.625
H8 -0.828 -1.843 0.318 -0.873 -1.396 0.194
H9 -2.403 -1.085 0.952 -0.196 -0.183 0.807
H10 -0.904 0.917 0.932 1.472 -1.091 1.739
H11 -0.227 -0.495 2.087 0.820 0.925 -0.289
H12 1.587 0.666 0.836 -1.621 -0.942 -1.225
H13 1.384 -0.830 -0.100 -2.022 1.215 1.140
H14 1.615 1.191 -2.580 0.051 -1.501 2.160

C#CCc1cc(OC(F)(F)F)on1

Energy above the relaxed shape: 4.809 eV

atom x y z Fx Fy Fz
C1 0.279 1.462 3.297 6.502 -0.819 -8.932
C2 1.114 1.292 2.284 -5.356 0.984 6.207
C3 1.741 1.209 0.962 3.395 -3.508 4.686
C4 1.129 0.218 0.133 7.102 -2.512 -1.759
C5 -0.135 0.100 -0.170 4.040 -7.699 -6.680
C6 -0.252 -0.869 -1.225 11.775 3.637 5.932
O7 -0.947 -1.638 -1.829 -6.072 -4.017 -4.674
C8 -2.282 -1.210 -1.915 1.275 -4.809 1.515
F9 -2.903 -2.077 -2.689 -0.123 0.572 0.135
F10 -2.314 -0.050 -2.360 -1.098 3.122 -0.838
F11 -2.698 -1.361 -0.655 -1.243 0.952 -0.420
O12 1.098 -1.353 -1.401 -0.654 0.959 0.539
N13 2.074 -0.684 -0.541 -5.809 2.233 0.717
H14 -0.131 1.322 4.194 -1.424 -0.266 2.980
H15 2.894 0.967 1.171 -2.359 0.109 -0.638
H16 1.784 2.125 0.630 -0.089 4.807 -2.454
H17 -0.902 0.504 0.019 -9.862 6.256 3.684

C=C[C@H](O)C[C@@H](C=C)[S@](C)=O

Energy above the relaxed shape: 2.470 eV

atom x y z Fx Fy Fz
C1 1.318 3.675 0.390 9.410 -1.141 -7.238
C2 1.429 2.622 -0.474 -3.006 1.748 2.672
C3 0.328 1.603 -0.545 -0.421 -1.462 -0.763
O4 -0.800 1.812 0.360 0.968 0.993 -3.609
C5 1.012 0.198 -0.311 -0.380 -0.035 1.500
C6 -0.024 -0.955 -0.174 -0.682 0.920 -0.979
C7 0.394 -2.259 -0.802 -3.051 1.827 -0.919
C8 -0.412 -2.856 -1.681 -1.622 1.955 0.486
S9 -0.423 -1.341 1.514 6.330 3.916 4.664
C10 -1.997 -1.659 1.440 -5.509 -2.349 -0.224
O11 -0.270 0.048 2.402 -0.543 -3.328 -2.378
H12 0.610 3.853 0.959 -6.595 1.367 5.287
H13 2.198 4.439 0.296 -1.843 -1.330 0.536
H14 2.192 2.534 -1.171 1.440 -0.129 -0.987
H15 -0.048 1.553 -1.635 0.071 0.288 1.642
H16 -0.555 1.405 1.157 0.530 -1.187 2.397
H17 1.536 0.240 0.691 -0.055 0.133 -1.258
H18 1.697 -0.017 -1.151 -0.197 0.093 0.562
H19 -1.001 -0.552 -0.513 0.529 -0.491 -0.573
H20 1.324 -2.611 -0.560 2.137 -0.958 0.537
H21 -0.111 -3.701 -2.165 0.688 -2.215 -1.157
H22 -1.431 -2.464 -1.980 1.428 -0.297 0.593
H23 -2.475 -1.970 2.411 1.071 0.188 -0.761
H24 -2.529 -0.768 1.159 -0.475 0.284 -0.648
H25 -2.105 -2.542 0.728 -0.227 1.213 0.616